## Geometry of COC(=O)[C@H]1CCC[C@@H](/N=C\[C@H]2CNCC[C@@H]2C#N)O1, C14H21N3O3 (calculated, gas phase, Å, at the energy minimum)

41
COC(=O)[C@H]1CCC[C@@H](/N=C\[C@H]2CNCC[C@@H]2C#N)O1
H 2.0210 -0.8436 3.0637
C 0.6295 -2.0089 -0.6114
C -0.8267 1.7685 -1.3674
H 0.9454 0.1116 0.9695
H 1.3918 0.4506 -3.3742
H 0.8818 3.0008 2.4986
O -1.5554 3.6886 -0.1665
N 0.3863 -3.5561 1.9005
C 0.0753 3.3368 1.8574
H 0.2362 4.3603 1.5310
H -1.1227 -1.0749 0.1711
H 2.3574 -1.7764 1.6048
O 0.0900 2.4487 0.7283
C -0.4763 1.4612 -3.8049
H 0.5904 2.8514 -2.5403
H -0.8764 3.2579 2.3747
C 1.5743 -1.4866 2.3057
H -1.5102 -2.5811 2.0041
C -0.4248 2.4664 -2.6609
H -1.2088 -3.5616 0.5626
H -1.8674 1.4269 -1.4569
C -0.8132 2.7402 -0.2064
H -1.5182 1.1828 -3.9886
H 1.2617 -2.8759 -0.4349
H 1.7765 -3.3088 3.4290
H -1.0912 3.3104 -2.8323
C 0.3281 0.2167 -3.4503
O 0.0129 0.6624 -1.1005
N 0.7135 -1.4818 -1.7678
H 0.0865 -4.4412 2.2834
C 0.5017 -0.7071 1.5332
C 0.9887 -2.7345 2.9441
H 0.2149 -0.5631 -4.2028
C -0.1058 -0.3379 -2.1080
N -1.2079 0.3858 3.1980
C -0.7431 -2.8805 1.2751
H -1.1600 -0.6573 -2.1608
H 0.2607 -2.4410 3.7148
H -0.1021 1.9101 -4.7242
C -0.2604 -1.6250 0.5456
C -0.4536 -0.0951 2.4639

Rotational constants (GHz): 0.489, 0.276, 0.194